**Electron affinities of radicals (calculated, gas phase, 298.15 K, ±1.9 kJ/mol)**

radical	anion	electron affinity (kJ/mol)
[NH]NC1(N)CNCC1Br	[NH-]NC1(N)CNCC1Br	70
NNC1(N)C[N]CC1Br	NNC1(N)C[N-]CC1Br	130
C=CN1CCO[C](C#N)C1	C=CN1CCO[C-](C#N)C1	147
CC(F)C[CH]C(N)=O	CC(F)C[CH-]C(N)=O	168
C#CCC=CCC[O]	C#CCC=CCC[O-]	203
CC(F)CCC([NH])=O	CC(F)CCC([NH-])=O	290
[C]#CCC=CCCO	[C-]#CCC=CCCO	310